Deprotonation enthalpies (computed, gas phase, 298.15 K, ±2 kJ/mol)

**COCOC(=O)CC(C)C**

ion formed,atom,deprotonation enthalpy (kJ/mol)
COCOC(=O)[CH-]C(C)C,C,1523.5

**COCOC(=O)CC1CC1**

ion formed,atom,deprotonation enthalpy (kJ/mol)
COCOC(=O)[CH-]C1CC1,C,1522.7

**COCOC(=O)CC1CO1**

ion formed,atom,deprotonation enthalpy (kJ/mol)
COCOC(=O)[CH-]C1CO1,C,1483.6

**COCOC(=O)CC=O**

ion formed,atom,deprotonation enthalpy (kJ/mol)
COCOC(=O)[CH-]C=O,C,1406.8

**COCOC(=O)CCO**

ion formed,atom,deprotonation enthalpy (kJ/mol)
COCOC(=O)[CH-]CO,C,1501.0
COCOC(=O)CC[O-],O,1535.6

**COCOC(=O)CCc1ccccc1**

ion formed,atom,deprotonation enthalpy (kJ/mol)
COCOC(=O)[CH-]Cc1ccccc1,C,1517.8